**Proton affinities, calculated (isolated molecules, 298.15 K, ±2 kJ/mol)**

CC(C)c1ncc(S(C)(=O)=O)cn1

ion formed: atom; proton affinity (kJ/mol)
CC(C)c1ncc(S(C)(=O)=O)c[nH+]1: N; 892
CC(C)c1ncc(S(C)(=O)=[OH+])cn1: O; 798

CCc1cnc(-c2ccccc2)nc1

CCc1cnc(-c2ccccc2)[nH+]c1: N; 936